# Computed electron affinities of radicals (gas phase, 298.15 K, from a machine-learned potential, ±2 kJ/mol)

radical	anion	electron affinity (kJ/mol)
[NH]Cc1ncc(C2CC2)cn1	[NH-]Cc1ncc(C2CC2)cn1	93
[CH2]C(=O)ON=Cc1ccc(Cl)cc1	[CH2-]C(=O)ON=Cc1ccc(Cl)cc1	212
[CH2]C(=O)c1ncnn1C	[CH2-]C(=O)c1ncnn1C	226
C=CC(Br)OCC=C[S]	C=CC(Br)OCC=C[S-]	265
[S]c1cccc2ccc(Cc3ccccc3)cc12	[S-]c1cccc2ccc(Cc3ccccc3)cc12	242
CC[N]C(=O)OCN	CC[N-]C(=O)OCN	254